# Heats of reaction, calculated (isolated molecules, 298.15 K, from a machine-learned potential, ±3 kJ/mol)

reaction: heat of reaction (kJ/mol) | ΔG (kJ/mol) | log10 K
C#CC(Br)COc1ccccc1 + methane (C) → C#CCBr + CCOc1ccccc1: 13 | 2 | -0.4
C#CC(Br)COc1ccccc1 + chlorine (ClCl) → C#CC(Br)C(Cl)Oc1ccccc1 + hydrogen chloride (Cl): -127 | -122 | 21.5
C#CC(Br)COc1ccccc1 + hydrogen ([H][H]) → C=CC(Br)COc1ccccc1: -185 | -148 | 25.9
C#CC(Br)COc1ccccc1 → C#CC=COc1ccccc1 + hydrogen bromide (Br): 39 | -7 | 1.2
C#CC(Br)COc1ccccc1 + nitric acid (O[N+](=O)[O-]) → C#CC(Br)COc1ccccc1[N+](=O)[O-] + water (O): -104 | -97 | 17.1
C#CC(Br)COc1ccccc1 + ammonia (N) → C#CC(N)COc1ccccc1 + hydrogen bromide (Br): 6 | 8 | -1.4
C#CC(Br)COc1ccccc1 + chlorine (ClCl) → C#CC(Cl)(Br)COc1ccccc1 + hydrogen chloride (Cl): -97 | -93 | 16.3
C#CC(Br)COc1ccccc1 + chlorine (ClCl) → C#CC(Br)COc1cccc(Cl)c1 + hydrogen chloride (Cl): -123 | -120 | 21.0
C#CCC(Br)CN + ammonia (N) → C#CCC(N)CN + hydrogen bromide (Br): 16 | 19 | -3.3
C#CCC(Br)CN + methane (C) → ethylacetylene (C#CCC) + NCCBr: 21 | 12 | -2.1
C#CCC(Br)CN + hydrogen chloride (Cl) → C#CCC(Cl)CN + hydrogen bromide (Br): 8 | 8 | -1.3
C#CCC(Br)CN + hydrogen ([H][H]) → C=CCC(Br)CN: -168 | -132 | 23.1
C#CCC(Br)CN + methane (C) → acetylene (C#C) + CCC(Br)CN: 27 | 26 | -4.6
C#CCC(Br)CN → C#CC=CCN + hydrogen bromide (Br): 69 | 22 | -3.9
C#CCC(Br)CN + chlorine (ClCl) → C#CCC(Br)C(N)Cl + hydrogen chloride (Cl): -142 | -138 | 24.2
C#CCC(Br)CN → C#CCC=CN + hydrogen bromide (Br): 57 | 11 | -2.0
C#CCC(Br)c1ccc(Cl)cc1 → C#CC=Cc1ccc(Cl)cc1 + hydrogen bromide (Br): 47 | 1 | -0.1
C#CCC(Br)c1ccc(Cl)cc1 + nitric acid (O[N+](=O)[O-]) → C#CCC(Br)c1ccc(Cl)c([N+](=O)[O-])c1 + water (O): -96 | -89 | 15.6
C#CCC(Br)c1ccc(Cl)cc1 + nitric acid (O[N+](=O)[O-]) → C#CCC(Br)c1ccc(Cl)cc1[N+](=O)[O-] + water (O): -105 | -97 | 17.0
C#CCC(Br)c1ccc(Cl)cc1 + hydrogen ([H][H]) → C=CCC(Br)c1ccc(Cl)cc1: -171 | -135 | 23.6
C#CCC(Br)c1ccc(Cl)cc1 + chlorine (ClCl) → C#CCC(Cl)(Br)c1ccc(Cl)cc1 + hydrogen chloride (Cl): -101 | -96 | 16.9
C#CCC(Br)c1ccc(Cl)cc1 + methane (C) → C#CCCBr + Cc1ccc(Cl)cc1: 16 | 2 | -0.4
C#CCC(Br)c1ccc(Cl)cc1 + chlorine (ClCl) → C#CCC(Br)c1ccc(Cl)c(Cl)c1 + hydrogen chloride (Cl): -114 | -110 | 19.3
C#CCC(Br)c1ccc(Cl)cc1 + ammonia (N) → C#CCC(N)c1ccc(Cl)cc1 + hydrogen bromide (Br): 9 | 11 | -2.0
C#CCCC(Br)C(F)F + methane (C) → ethylacetylene (C#CCC) + CC(Br)C(F)F: 13 | 3 | -0.5
C#CCCC(Br)C(F)F → C#CCCC=C(F)F + hydrogen bromide (Br): 88 | 41 | -7.2
C#CCCC(Br)C(F)F + chlorine (ClCl) → C#CCCC(Cl)(Br)C(F)F + hydrogen chloride (Cl): -101 | -98 | 17.2
C#CCCC(Br)C(F)F + hydrogen chloride (Cl) → C#CCCC(Cl)C(F)F + hydrogen bromide (Br): 8 | 8 | -1.3
C#CCCC(Br)C(F)F + methane (C) → C#CCCC(C)Br + FCF: 23 | 15 | -2.6
C#CCCC(Br)C(F)F + hydrogen ([H][H]) → C=CCCC(Br)C(F)F: -168 | -131 | 23.0
C#CCCC(Br)C(F)F + ammonia (N) → C#CCCC(N)C(F)F + hydrogen bromide (Br): 7 | 9 | -1.5
C#CCCC(Br)C(F)F → C#CCC=CC(F)F + hydrogen bromide (Br): 72 | 24 | -4.3